Electron affinities of radicals, calculated (isolated molecules, 298.15 K, ±2 kJ/mol)

radical: anion, electron affinity (kJ/mol)
- CC[N]c1cccnc1: CC[N-]c1cccnc1, 182.2
- CC[N]c1ncco1: CC[N-]c1ncco1, 185.1
- CCOC(=O)C1(N)C[N]1: CCOC(=O)C1(N)C[N-]1, 145.1
- CCOC1([S])CCC1: CCOC1([S-])CCC1, 221.9